**Acidities, computed (isolated molecules, 298.15 K, ±2 kJ/mol)**

CS(=O)(=O)c1ncc(NC(=O)Nc2cccc3ccccc23)s1

{"ion_formed": "CS(=O)(=O)c1ncc([N-]C(=O)Nc2cccc3ccccc23)s1", "atom": "N", "deprotonation_enthalpy_kj_per_mol": 1331.5}
{"ion_formed": "CS(=O)(=O)c1ncc(NC(=O)[N-]c2cccc3ccccc23)s1", "atom": "N", "deprotonation_enthalpy_kj_per_mol": 1354.9}
{"ion_formed": "[CH2-]S(=O)(=O)c1ncc(NC(=O)Nc2cccc3ccccc23)s1", "atom": "C", "deprotonation_enthalpy_kj_per_mol": 1463.5}

CS(=O)(=O)c1ncn[nH]1

{"ion_formed": "CS(=O)(=O)c1ncn[n-]1", "atom": "N", "deprotonation_enthalpy_kj_per_mol": 1366.8}
{"ion_formed": "[CH2-]S(=O)(=O)c1ncn[nH]1", "atom": "C", "deprotonation_enthalpy_kj_per_mol": 1465.6}

CS(=O)(=O)c1ncnc(O)n1

{"ion_formed": "CS(=O)(=O)c1ncnc([O-])n1", "atom": "O", "deprotonation_enthalpy_kj_per_mol": 1325.3}
{"ion_formed": "[CH2-]S(=O)(=O)c1ncnc(O)n1", "atom": "C", "deprotonation_enthalpy_kj_per_mol": 1491.8}

CS(=O)(=O)c1ncnc2ncsc12

{"ion_formed": "[CH2-]S(=O)(=O)c1ncnc2ncsc12", "atom": "C", "deprotonation_enthalpy_kj_per_mol": 1463.9}

CS(=O)(=O)c1ncon1

{"ion_formed": "[CH2-]S(=O)(=O)c1ncon1", "atom": "C", "deprotonation_enthalpy_kj_per_mol": 1482.8}

CS(=O)(=O)c1nncc(C(F)CO)c1F

{"ion_formed": "CS(=O)(=O)c1nncc(C(F)C[O-])c1F", "atom": "O", "deprotonation_enthalpy_kj_per_mol": 1459.7}
{"ion_formed": "[CH2-]S(=O)(=O)c1nncc(C(F)CO)c1F", "atom": "C", "deprotonation_enthalpy_kj_per_mol": 1479.0}

CS(=O)(=O)c1nnco1

{"ion_formed": "[CH2-]S(=O)(=O)c1nnco1", "atom": "C", "deprotonation_enthalpy_kj_per_mol": 1463.6}

CS(=O)(=O)c1nnnc2c3c(ncc12)CCCC3

{"ion_formed": "[CH2-]S(=O)(=O)c1nnnc2c3c(ncc12)CCCC3", "atom": "C", "deprotonation_enthalpy_kj_per_mol": 1465.7}